Computed conformers (gas phase, atoms numbered as in the SMILES, hydrogens last, machine-learned potential, ±0.1 kcal/mol)

CC[Si](C)(C)C[C@]1(Cl)Cc2cc(C#N)cc(Cc3sncc3Cl)c21:

conformer: shape | relative energy (kcal/mol)
1: C1-C2-Si3-C4 -173°; C2-Si3-C6-C7 -82°; Si3-C6-C7-Cl8 58°; C15-C16-C17-C18 -121°; C16-C17-C18-S19 42° | 0.00
2: C1-C2-Si3-C4 -178°; C2-Si3-C6-C7 -176°; Si3-C6-C7-Cl8 -176°; C15-C16-C17-C18 -99°; C16-C17-C18-S19 -106° | 0.34
3: C1-C2-Si3-C4 -174°; C2-Si3-C6-C7 -75°; Si3-C6-C7-Cl8 61°; C15-C16-C17-C18 -129°; C16-C17-C18-S19 -125° | 0.43
4: C1-C2-Si3-C4 -62°; C2-Si3-C6-C7 152°; Si3-C6-C7-Cl8 55°; C15-C16-C17-C18 -118°; C16-C17-C18-S19 44° | 0.84
5: C1-C2-Si3-C4 -64°; C2-Si3-C6-C7 166°; Si3-C6-C7-Cl8 -177°; C15-C16-C17-C18 -100°; C16-C17-C18-S19 -110° | 0.88

CC[Si](C)(C)N1C[C@H](C(=O)O)[C@H]2OCCCC[C@H]21:

1: C1-C2-Si3-C4 -179°; C2-Si3-N6-C7 -49°; C7-C8-C9-O10 -65°; C8-C9-O11-H33 -179° | 0.00
2: C1-C2-Si3-C4 -67°; C2-Si3-N6-C7 61°; C7-C8-C9-O10 -64°; C8-C9-O11-H33 -180° | 0.19
3: C1-C2-Si3-C4 62°; C2-Si3-N6-C7 73°; C7-C8-C9-O10 15°; C8-C9-O11-H33 6°; hydrogen bond O11-H···O13 1.88 Å | 0.27
4: C1-C2-Si3-C4 -57°; C2-Si3-N6-C7 -48°; C7-C8-C9-O10 -64°; C8-C9-O11-H33 -180° | 0.50
5: C1-C2-Si3-C4 45°; C2-Si3-N6-C7 -163°; C7-C8-C9-O10 -65°; C8-C9-O11-H33 -179° | 0.75

CC[Si](C)(C)N1C[C@H](C(=O)O)[C@H]2OCCCC[C@@H]21:

1: C1-C2-Si3-C4 -176°; C2-Si3-N6-C7 -127°; C7-C8-C9-O10 -85°; C8-C9-O11-H33 -178° | 0.00
2: C1-C2-Si3-C4 177°; C2-Si3-N6-C7 -31°; C7-C8-C9-O10 -78°; C8-C9-O11-H33 -178° | 0.22
3: C1-C2-Si3-C4 52°; C2-Si3-N6-C7 168°; C7-C8-C9-O10 14°; C8-C9-O11-H33 4°; hydrogen bond O11-H···O13 1.94 Å | 0.81
4: C1-C2-Si3-C4 -61°; C2-Si3-N6-C7 18°; C7-C8-C9-O10 -100°; C8-C9-O11-H33 -178° | 0.88
5: C1-C2-Si3-C4 -58°; C2-Si3-N6-C7 117°; C7-C8-C9-O10 12°; C8-C9-O11-H33 5°; hydrogen bond O11-H···O13 1.91 Å | 0.92

CC[Si](C)(C)N1C[C@H](C(=O)O)[C@@H]2OCCCC[C@H]21:

1: C1-C2-Si3-C4 -172°; C2-Si3-N6-C7 35°; C7-C8-C9-O10 41°; C8-C9-O11-H33 3°; hydrogen bond O11-H···O13 1.70 Å | 0.00
2: C1-C2-Si3-C4 58°; C2-Si3-N6-C7 -48°; C7-C8-C9-O10 45°; C8-C9-O11-H33 1°; hydrogen bond O11-H···O13 1.71 Å | 0.78
3: C1-C2-Si3-C4 178°; C2-Si3-N6-C7 -89°; C7-C8-C9-O10 -54°; C8-C9-O11-H33 180° | 1.00
4: C1-C2-Si3-C4 179°; C2-Si3-N6-C7 -41°; C7-C8-C9-O10 -18°; C8-C9-O11-H33 177° | 1.32
5: C1-C2-Si3-C4 -54°; C2-Si3-N6-C7 -35°; C7-C8-C9-O10 -16°; C8-C9-O11-H33 177° | 1.65

CC[Si](C)(C)N1C[C@H](C(=O)O)[C@@H]2OCCCC[C@@H]21:

1: C1-C2-Si3-C4 -41°; C2-Si3-N6-C7 -29°; C7-C8-C9-O10 5°; C8-C9-O11-H33 -180° | 0.00
2: C1-C2-Si3-C4 -54°; C2-Si3-N6-C7 -73°; C7-C8-C9-O10 178°; C8-C9-O11-H33 -180° | 0.45
3: C1-C2-Si3-C4 -172°; C2-Si3-N6-C7 -162°; C7-C8-C9-O10 -1°; C8-C9-O11-H33 179° | 0.95
4: C1-C2-Si3-C4 -60°; C2-Si3-N6-C7 -48°; C7-C8-C9-O10 -1°; C8-C9-O11-H33 179° | 1.45
5: C1-C2-Si3-C4 -60°; C2-Si3-N6-C7 60°; C7-C8-C9-O10 6°; C8-C9-O11-H33 180° | 1.61

CC[Si](C)(C)N1COC[C@H](/C=N/c2cccc(CCO)c2)C1:

1: C1-C2-Si3-C4 -52°; C2-Si3-N6-C7 -94°; C9-C10-C11-N12 -123°; C11-N12-C13-C14 46°; C16-C17-C18-C19 -94°; Si3 on N6 axial; C11 on C10 equatorial | 0.00
2: C1-C2-Si3-C4 62°; C2-Si3-N6-C7 152°; C9-C10-C11-N12 -19°; C11-N12-C13-C14 -139°; C16-C17-C18-C19 -86°; Si3 on N6 axial; C11 on C10 equatorial | 0.27
3: C1-C2-Si3-C4 58°; C2-Si3-N6-C7 149°; C9-C10-C11-N12 110°; C11-N12-C13-C14 -139°; C16-C17-C18-C19 -89°; Si3 on N6 axial; C11 on C10 equatorial | 1.72
4: C1-C2-Si3-C4 61°; C2-Si3-N6-C7 -48°; C9-C10-C11-N12 131°; C11-N12-C13-C14 -45°; C16-C17-C18-C19 85°; Si3 on N6 axial; C11 on C10 equatorial | 2.33
5: C1-C2-Si3-C4 178°; C2-Si3-N6-C7 -150°; C9-C10-C11-N12 -124°; C11-N12-C13-C14 134°; C16-C17-C18-C19 -94°; Si3 on N6 equatorial; C11 on C10 equatorial | 2.59